Calculated electron affinities of radicals (isolated molecules, 298.15 K, machine-learned potential, ±0.4 kcal/mol)

radical,anion,electron affinity (kcal/mol)
CC(C)[C]1CC1=O,CC(C)[C-]1CC1=O,43.1